**Geometry, computed (isolated molecules, Å, at the energy minimum)**

CCOc1ccc2ncc3ccncc3c2c1, C14H12N2O:

29
CCOc1ccc2ncc3ccncc3c2c1 C14H12N2O
C -4.304 -2.214 -0.957
C -3.009 -1.597 -0.493
O -2.414 -0.967 -1.620
C -1.231 -0.334 -1.433
C -0.698 0.278 -2.587
C 0.494 0.946 -2.518
C 1.203 1.034 -1.301
N 2.398 1.725 -1.318
C 3.067 1.816 -0.211
C 2.642 1.244 1.033
C 3.391 1.363 2.215
C 2.912 0.784 3.365
N 1.746 0.102 3.425
C 1.043 -0.008 2.314
C 1.430 0.539 1.071
C 0.671 0.424 -0.149
C -0.560 -0.264 -0.230
H -4.964 -1.449 -1.360
H -4.804 -2.703 -0.123
H -4.115 -2.953 -1.733
H -2.329 -2.357 -0.099
H -3.185 -0.854 0.289
H -1.254 0.201 -3.510
H 0.924 1.423 -3.387
H 4.005 2.361 -0.240
H 4.330 1.900 2.215
H 3.462 0.853 4.294
H 0.115 -0.559 2.400
H -0.967 -0.734 0.650

Rotational constants (GHz): 0.894, 0.300, 0.225

COC[C@H](CNC1CCCCC1)[C@H]1CSC[C@H]1COc1nccs1, C18H30N2O2S2:

54
COC[C@H](CNC1CCCCC1)[C@H]1CSC[C@H]1COc1nccs1 C18H30N2O2S2
C 2.538 -2.139 -1.961
O 1.583 -1.120 -1.776
C 0.716 -1.426 -0.700
C -0.374 -0.368 -0.614
C 0.212 1.041 -0.724
N 1.180 1.288 0.340
C 1.571 2.688 0.525
C 0.455 3.494 1.180
C 0.919 4.914 1.495
C 1.431 5.618 0.242
C 2.537 4.810 -0.426
C 2.062 3.394 -0.740
C -1.169 -0.552 0.682
C -2.334 0.432 0.814
S -3.450 -0.240 2.087
C -2.576 -1.838 2.190
C -1.754 -1.955 0.911
C -2.619 -2.425 -0.247
O -3.111 -3.761 -0.010
C -2.258 -4.743 -0.292
N -1.067 -4.610 -0.783
C -0.496 -5.857 -0.949
C -1.256 -6.917 -0.582
S -2.780 -6.367 0.012
H 3.148 -2.276 -1.062
H 2.055 -3.091 -2.202
H 3.179 -1.841 -2.786
H 0.279 -2.419 -0.846
H 1.287 -1.448 0.239
H -1.041 -0.495 -1.474
H 0.640 1.158 -1.724
H -0.598 1.765 -0.634
H 2.015 0.757 0.123
H 2.406 2.666 1.234
H -0.406 3.547 0.506
H 0.128 2.980 2.085
H 0.104 5.483 1.944
H 1.722 4.872 2.237
H 0.603 5.741 -0.463
H 1.788 6.619 0.489
H 2.875 5.306 -1.337
H 3.401 4.759 0.245
H 2.863 2.810 -1.200
H 1.246 3.444 -1.467
H -0.484 -0.356 1.511
H -2.876 0.534 -0.128
H -1.991 1.415 1.126
H -3.310 -2.636 2.285
H -1.930 -1.845 3.066
H -0.953 -2.683 1.054
H -2.075 -2.419 -1.188
H -3.521 -1.821 -0.330
H 0.502 -5.924 -1.352
H -1.014 -7.964 -0.622

Rotational constants (GHz): 0.376, 0.092, 0.077

COC[C@H](CNC1CCCCC1)[C@@H]1CSC[C@@H]1COc1nccs1, C18H30N2O2S2:

54
COC[C@H](CNC1CCCCC1)[C@@H]1CSC[C@@H]1COc1nccs1 C18H30N2O2S2
C -0.988 4.521 -1.570
O -0.113 3.551 -1.044
C -0.313 2.292 -1.658
C 0.561 1.257 -0.968
C -0.026 0.911 0.401
N -1.185 0.050 0.221
C -1.935 -0.228 1.442
C -3.176 -1.033 1.077
C -4.029 -1.357 2.298
C -3.216 -2.095 3.356
C -1.982 -1.289 3.742
C -1.130 -0.962 2.518
C 2.022 1.714 -0.898
C 2.553 2.104 -2.283
S 4.372 2.038 -2.214
C 4.394 1.347 -0.531
C 3.028 0.703 -0.319
C 2.967 -0.662 -0.982
O 1.832 -1.349 -0.440
C 1.391 -2.423 -1.092
N 0.237 -2.941 -0.816
C 0.026 -4.049 -1.605
C 1.015 -4.364 -2.479
S 2.305 -3.232 -2.334
H -0.775 5.461 -1.068
H -2.032 4.244 -1.394
H -0.837 4.646 -2.647
H -1.359 1.984 -1.563
H -0.074 2.364 -2.727
H 0.509 0.355 -1.586
H 0.744 0.458 1.032
H -0.350 1.832 0.893
H -0.869 -0.840 -0.158
H -2.257 0.739 1.849
H -3.750 -0.479 0.333
H -2.850 -1.965 0.602
H -4.898 -1.948 2.003
H -4.411 -0.426 2.728
H -3.829 -2.298 4.235
H -2.901 -3.064 2.955
H -2.300 -0.356 4.219
H -1.386 -1.830 4.479
H -0.267 -0.365 2.816
H -0.743 -1.888 2.077
H 2.070 2.604 -0.265
H 2.204 1.408 -3.048
H 2.234 3.106 -2.556
H 5.214 0.636 -0.450
H 4.551 2.144 0.193
H 2.864 0.556 0.750
H 3.867 -1.243 -0.766
H 2.861 -0.577 -2.067
H -0.897 -4.596 -1.499
H 1.055 -5.168 -3.193

Rotational constants (GHz): 0.217, 0.146, 0.103

O=C(O)c1ccc2cccc(O)c2c1, C11H8O3:

22
O=C(O)c1ccc2cccc(O)c2c1 C11H8O3
O 1.514 3.990 0.518
C 0.889 3.222 -0.171
O 0.336 3.596 -1.344
C 0.648 1.800 0.162
C 1.199 1.305 1.368
C 1.005 -0.001 1.724
C 0.255 -0.879 0.900
C 0.045 -2.234 1.252
C -0.686 -3.051 0.429
C -1.238 -2.561 -0.773
C -1.046 -1.251 -1.132
O -1.551 -0.714 -2.277
C -0.294 -0.373 -0.306
C -0.085 0.978 -0.661
H 0.558 4.529 -1.449
H 1.768 1.980 1.989
H 1.424 -0.386 2.644
H 0.467 -2.611 2.173
H -0.847 -4.085 0.696
H -1.813 -3.219 -1.413
H -2.041 -1.391 -2.747
H -0.505 1.356 -1.580

Rotational constants (GHz): 1.466, 0.470, 0.356

C#CC/C(O)=C\C(=O)Cc1ccncc1, C12H11NO2:

26
C#CC/C(O)=C\C(=O)Cc1ccncc1 C12H11NO2
C 1.998 4.173 2.801
C 1.652 3.045 2.552
C 1.159 1.718 2.193
C -0.045 1.785 1.279
O -0.503 3.000 0.946
C -0.680 0.703 0.784
C -0.283 -0.668 1.074
O 0.658 -0.976 1.791
C -1.104 -1.749 0.384
C -0.731 -1.825 -1.073
C -1.617 -1.468 -2.082
C -1.202 -1.539 -3.408
N 0.015 -1.933 -3.784
C 0.863 -2.272 -2.807
C 0.545 -2.234 -1.457
H 2.337 5.150 3.043
H 1.941 1.134 1.709
H 0.896 1.151 3.086
H 0.053 3.672 1.364
H -1.525 0.870 0.130
H -0.884 -2.690 0.884
H -2.167 -1.529 0.482
H -2.622 -1.142 -1.847
H -1.882 -1.268 -4.205
H 1.848 -2.590 -3.124
H 1.279 -2.516 -0.714

Rotational constants (GHz): 1.267, 0.273, 0.263

C#CC[C@H](C=O)CC=C, C8H10O:

19
C#CC[C@H](C=O)CC=C C8H10O
C -1.010 0.117 -2.934
C -0.116 0.056 -2.128
C 0.946 0.006 -1.126
C 0.657 0.933 0.052
C 1.810 0.957 1.021
O 2.827 0.320 0.899
C -0.640 0.579 0.802
C -0.625 -0.810 1.363
C -1.463 -1.773 0.984
H -1.785 0.160 -3.658
H 1.058 -1.016 -0.764
H 1.897 0.282 -1.581
H 0.546 1.961 -0.313
H 1.664 1.617 1.898
H -1.479 0.690 0.117
H -0.780 1.304 1.609
H 0.128 -1.031 2.114
H -1.416 -2.762 1.415
H -2.218 -1.590 0.230

Rotational constants (GHz): 1.804, 1.357, 0.914